# Conformers, computed (gas phase, atoms numbered as in the SMILES, hydrogens last, machine-learned potential, ±0.1 kcal/mol)

## N#C[C@@H](CO)O[C@@](C#N)(OC(F)(F)F)c1nnon1

conformer,shape,relative energy (kcal/mol)
1,C2-C3-C4-O5 -175°; C3-C4-O5-H23 -79°; C2-C3-O6-C7 104°; C3-O6-C7-C8 -176°; O6-C7-O10-C11 -154°,0.00
2,C2-C3-C4-O5 -60°; C3-C4-O5-H23 75°; C2-C3-O6-C7 99°; C3-O6-C7-C8 -55°; O6-C7-O10-C11 73°,0.39
3,C2-C3-C4-O5 -172°; C3-C4-O5-H23 -163°; C2-C3-O6-C7 115°; C3-O6-C7-C8 -178°; O6-C7-O10-C11 -162°,0.81
4,C2-C3-C4-O5 -166°; C3-C4-O5-H23 -158°; C2-C3-O6-C7 107°; C3-O6-C7-C8 -50°; O6-C7-O10-C11 78°,0.90
5,C2-C3-C4-O5 -61°; C3-C4-O5-H23 76°; C2-C3-O6-C7 112°; C3-O6-C7-C8 -56°; O6-C7-O10-C11 -159°,1.02

## CC#C[C@@H](C=O)Cc1ccc(C(F)(F)F)cc1

conformer,shape,relative energy (kcal/mol)
1,C3-C4-C5-O6 147°; C3-C4-C7-C8 -53°; C4-C7-C8-C9 87°; C10-C11-C12-F13 -152°,0.00
2,C3-C4-C5-O6 149°; C3-C4-C7-C8 -53°; C4-C7-C8-C9 -92°; C10-C11-C12-F13 142°,0.01
3,C3-C4-C5-O6 149°; C3-C4-C7-C8 -54°; C4-C7-C8-C9 87°; C10-C11-C12-F13 120°,0.08
4,C3-C4-C5-O6 132°; C3-C4-C7-C8 64°; C4-C7-C8-C9 86°; C10-C11-C12-F13 88°,0.09
5,C3-C4-C5-O6 132°; C3-C4-C7-C8 62°; C4-C7-C8-C9 83°; C10-C11-C12-F13 -66°,0.16